Calculated positions (Å) and forces (eV/Å, ±0.009), a distorted molecule. Atoms in the order of the SMILES, hydrogens last

C=C[C@H](O)/C=C/C(C)=O

Energy above the relaxed shape: 0.363 eV

atom x y z Fx Fy Fz
C1 -0.411 -3.489 0.081 0.030 -3.844 0.112
C2 -0.403 -2.305 -0.432 0.655 1.632 -0.564
C3 -0.977 -1.128 0.271 -0.817 1.135 -1.930
O4 -1.938 -0.504 -0.655 0.684 -0.142 0.994
C5 0.054 -0.108 0.580 0.726 1.258 -0.388
C6 0.178 1.129 0.020 -2.495 -1.344 -0.397
C7 1.210 2.063 0.415 2.024 -0.311 1.224
C8 1.241 3.402 -0.262 -0.245 -1.651 -0.537
O9 2.061 1.736 1.251 -0.769 0.565 -0.776
H10 -0.941 -3.696 0.993 0.021 -0.006 0.418
H11 -0.003 -4.407 -0.436 -0.379 1.356 0.578
H12 0.087 -2.134 -1.372 0.086 0.324 -0.309
H13 -1.479 -1.451 1.165 -0.251 -0.088 0.548
H14 -2.549 -1.195 -0.896 -0.264 -0.220 -0.128
H15 0.826 -0.405 1.275 0.064 -0.075 0.170
H16 -0.629 1.475 -0.669 0.889 -0.347 0.517
H17 1.302 3.223 -1.331 -0.002 0.108 -0.209
H18 2.063 3.957 0.066 1.127 0.847 0.511
H19 0.325 3.885 -0.067 -1.086 0.807 0.166